**Calculated reaction enthalpies from bond strengths (gas phase, 298.15 K, bond dissociation enthalpies in kJ/mol, machine-learned potential, ±2 kJ/mol)**

CSCOC(=O)NCS + O -> CSCO + O=C(O)NCS
Broken: C-O in CSCOC(=O)NCS 341.6, O-H in O 496.4
Formed: C-O in CSCO 368.4, O-H in O=C(O)NCS 465.4
ΔH = 838.0 - 833.8 = 4.2 kJ/mol